## Calculated bond lengths and angles (gas phase, atoms numbered as in the SMILES, hydrogens last)

### CS(=O)(=O)[SiH2]Cc1ccc([N+](=O)[O-])cc1

bond: length (Å)
C1-S2: 1.773
S2=O3: 1.443
S2=O4: 1.447
S2-Si5: 2.212
Si5-C6: 1.871
C6-C7: 1.502
C7:C8: 1.397
C8:C9: 1.388
C9:C10: 1.386
C10-N11: 1.468
N11=O12: 1.222
N11-O13: 1.222
C10:C14: 1.386
C14:C15: 1.387
C15:C7: 1.398

angle: value (degrees)
C1-S2-O3: 107.1
C1-S2-O4: 107.5
C1-S2-Si5: 107.7
O3-S2-O4: 119.7
O3-S2-Si5: 107.7
O4-S2-Si5: 106.7
S2-Si5-C6: 108.1
Si5-C6-C7: 111.8
C6-C7-C8: 120.5
C6-C7-C15: 120.5
C8-C7-C15: 119.0
C7-C8-C9: 120.8
C8-C9-C10: 118.6
C9-C10-N11: 119.0

### C[S@@](=O)C[SiH2]C(C)(C)C

bond: length (Å)
C1-S2: 1.795
S2=O3: 1.486
S2-C4: 1.795
C4-Si5: 1.893
Si5-C6: 1.881
C6-C7: 1.532
C6-C8: 1.534
C6-C9: 1.531

angle: value (degrees)
C1-S2-O3: 105.8
C1-S2-C4: 97.3
O3-S2-C4: 106.8
S2-C4-Si5: 115.0
C4-Si5-C6: 116.5
Si5-C6-C7: 111.4
Si5-C6-C8: 106.9
Si5-C6-C9: 110.3
C7-C6-C8: 109.0
C7-C6-C9: 109.6
C8-C6-C9: 109.6

### C[S@@](=O)C[SiH2]F

bond: length (Å)
C1-S2: 1.795
S2=O3: 1.495
S2-C4: 1.793
C4-Si5: 1.889
Si5-F6: 1.602

angle: value (degrees)
C1-S2-O3: 106.5
C1-S2-C4: 97.6
O3-S2-C4: 102.3
S2-C4-Si5: 105.4
C4-Si5-F6: 103.6